Conformers (computed, gas phase, atoms numbered as in the SMILES, hydrogens last, from a machine-learned potential, ±0.004 eV):

O=C(C#Cc1cncnc1)[C@H]1CCCCCC[C@H]1OCC(F)(F)F:

conformer	shape	ΔE (eV)
1	O1-C2-C11-C12 -117°; C17-C18-O19-C20 -115°; C18-O19-C20-C21 86°; O19-C20-C21-F22 55°	0.000
2	O1-C2-C11-C12 -119°; C17-C18-O19-C20 -87°; C18-O19-C20-C21 170°; O19-C20-C21-F22 -63°	0.020
3	O1-C2-C11-C12 -119°; C17-C18-O19-C20 -158°; C18-O19-C20-C21 171°; O19-C20-C21-F22 60°	0.028
4	O1-C2-C11-C12 -104°; C17-C18-O19-C20 -149°; C18-O19-C20-C21 -177°; O19-C20-C21-F22 -180°	0.043
5	O1-C2-C11-C12 1°; C17-C18-O19-C20 -75°; C18-O19-C20-C21 174°; O19-C20-C21-F22 -63°	0.057

O=C(C#Cc1cncnc1)[C@H]1CCCCCC[C@@H]1OCC(F)(F)F:

conformer	shape	ΔE (eV)
1	O1-C2-C11-C12 -96°; C17-C18-O19-C20 96°; C18-O19-C20-C21 -174°; O19-C20-C21-F22 -60°	0.000
2	O1-C2-C11-C12 -94°; C17-C18-O19-C20 113°; C18-O19-C20-C21 -81°; O19-C20-C21-F22 -174°	0.005
3	O1-C2-C11-C12 95°; C17-C18-O19-C20 81°; C18-O19-C20-C21 166°; O19-C20-C21-F22 180°	0.053
4	O1-C2-C11-C12 -55°; C17-C18-O19-C20 93°; C18-O19-C20-C21 178°; O19-C20-C21-F22 -60°	0.069
5	O1-C2-C11-C12 -129°; C17-C18-O19-C20 63°; C18-O19-C20-C21 174°; O19-C20-C21-F22 61°	0.093